Conformers, computed (gas phase, atoms numbered as in the SMILES, hydrogens last, from a machine-learned potential, ±0.004 eV)

C(=C\N1CC[C@@H](/N=N/c2nnsn2)S1)/c1cccnn1:

{"conformer": "1", "shape": "C1-C2-N3-C4 -152°; C5-C6-N7-N8 -140°; N7-N8-C9-N10 -166°; C2-C1-C15-C16 -178°", "energy_above_the_lowest_ev": 0.000}
{"conformer": "2", "shape": "C1-C2-N3-C4 -153°; C5-C6-N7-N8 -137°; N7-N8-C9-N10 -33°; C2-C1-C15-C16 -178°", "energy_above_the_lowest_ev": 0.006}
{"conformer": "3", "shape": "C1-C2-N3-C4 -152°; C5-C6-N7-N8 -136°; N7-N8-C9-N10 -34°; C2-C1-C15-C16 -177°", "energy_above_the_lowest_ev": 0.007}
{"conformer": "4", "shape": "C1-C2-N3-C4 151°; C5-C6-N7-N8 -130°; N7-N8-C9-N10 153°; C2-C1-C15-C16 179°", "energy_above_the_lowest_ev": 0.036}
{"conformer": "5", "shape": "C1-C2-N3-C4 -153°; C5-C6-N7-N8 -139°; N7-N8-C9-N10 15°; C2-C1-C15-C16 -5°", "energy_above_the_lowest_ev": 0.101}

C(=C/N1CC[C@@H](Oc2nnno2)C1)/c1cccnc1:

{"conformer": "1", "shape": "C1-C2-N3-C4 -178°; C5-C6-O7-C8 -171°; C6-O7-C8-N9 2°; C2-C1-C14-C15 148°", "energy_above_the_lowest_ev": 0.000}
{"conformer": "2", "shape": "C1-C2-N3-C4 35°; C5-C6-O7-C8 -172°; C6-O7-C8-N9 1°; C2-C1-C14-C15 -146°", "energy_above_the_lowest_ev": 0.031}
{"conformer": "3", "shape": "C1-C2-N3-C4 -34°; C5-C6-O7-C8 -170°; C6-O7-C8-N9 1°; C2-C1-C14-C15 148°", "energy_above_the_lowest_ev": 0.037}

C(=C/N1CC[C@@H]2CCNC[C@H]2C1)/ONC1NCCCN1:

{"conformer": "1", "shape": "C1-C2-N3-C4 -166°; C2-C1-O13-N14 130°; C1-O13-N14-C15 178°; O13-N14-C15-N16 63°; C5 on C6 equatorial; C12 on C11 equatorial; N14 on C15 axial", "energy_above_the_lowest_ev": 0.000}
{"conformer": "2", "shape": "C1-C2-N3-C4 -130°; C2-C1-O13-N14 -147°; C1-O13-N14-C15 118°; O13-N14-C15-N16 -69°", "energy_above_the_lowest_ev": 0.056}
{"conformer": "3", "shape": "C1-C2-N3-C4 148°; C2-C1-O13-N14 -138°; C1-O13-N14-C15 -122°; O13-N14-C15-N16 76°", "energy_above_the_lowest_ev": 0.118}
{"conformer": "4", "shape": "C1-C2-N3-C4 21°; C2-C1-O13-N14 -160°; C1-O13-N14-C15 -127°; O13-N14-C15-N16 75°", "energy_above_the_lowest_ev": 0.131}
{"conformer": "5", "shape": "C1-C2-N3-C4 162°; C2-C1-O13-N14 -152°; C1-O13-N14-C15 118°; O13-N14-C15-N16 165°; C5 on C6 equatorial; C12 on C11 equatorial; N14 on C15 axial", "energy_above_the_lowest_ev": 0.140}

C(=C\N1CC[C@@H]2CCNC[C@H]2C1)/ONC1NCCCN1:

{"conformer": "1", "shape": "C1-C2-N3-C4 2°; C2-C1-O13-N14 -136°; C1-O13-N14-C15 -117°; O13-N14-C15-N16 -163°", "energy_above_the_lowest_ev": 0.000}
{"conformer": "2", "shape": "C1-C2-N3-C4 6°; C2-C1-O13-N14 149°; C1-O13-N14-C15 -110°; O13-N14-C15-N16 -58°", "energy_above_the_lowest_ev": 0.068}
{"conformer": "3", "shape": "C1-C2-N3-C4 3°; C2-C1-O13-N14 -176°; C1-O13-N14-C15 -114°; O13-N14-C15-N16 75°", "energy_above_the_lowest_ev": 0.103}
{"conformer": "4", "shape": "C1-C2-N3-C4 143°; C2-C1-O13-N14 17°; C1-O13-N14-C15 -119°; O13-N14-C15-N16 -57°", "energy_above_the_lowest_ev": 0.129}
{"conformer": "5", "shape": "C1-C2-N3-C4 -11°; C2-C1-O13-N14 -156°; C1-O13-N14-C15 122°; O13-N14-C15-N16 -69°", "energy_above_the_lowest_ev": 0.191}